**Effects of one substituent (computed, gas phase, 298.15 K, ±2 kJ/mol)**

Bond dissociation enthalpy:

substituent: molecule | product | bond dissociation enthalpy (kJ/mol)
ethyl: CCCNC(=O)C(N)NC(C)=O | [CH2]CC + CC(=O)NC(N)C([NH])=O | 422.5
methoxycarbonyl: COC(=O)CNC(=O)C(N)NC(C)=O | [CH2]C(=O)OC + CC(=O)NC(N)C([NH])=O | 403.1
2-furyl: CC(=O)NC(N)C(=O)NCc1ccco1 | CC(=O)NC(N)C([NH])=O + [CH2]c1ccco1 | 350.5
carbamoyl: CC(=O)NC(N)C(=O)NCC(N)=O | CC(=O)NC(N)C([NH])=O + [CH2]C(N)=O | 410.1
cyclopropyl: CC(=O)NC(N)C(=O)NCC1CC1 | CC(=O)NC(N)C([NH])=O + [CH2]C1CC1 | 410.6
bromo: CC(=O)NC(N)C(=O)NCBr | CC(=O)NC(N)C([NH])=O + [CH2]Br | 418.7
formyl: CC(=O)NC(N)C(=O)NCC=O | CC(=O)NC(N)C([NH])=O + [CH2]C=O | 385.5
hydroxy: CC(=O)NC(N)C(=O)NCO | CC(=O)NC(N)C([NH])=O + [CH2]O | 427.5
vinyl: C=CCNC(=O)C(N)NC(C)=O | [CH2]C=C + CC(=O)NC(N)C([NH])=O | 358.3
isopropyl: CC(=O)NC(N)C(=O)NCC(C)C | CC(=O)NC(N)C([NH])=O + [CH2]C(C)C | 424.8
silyl: CC(=O)NC(N)C(=O)NC[SiH3] | CC(=O)NC(N)C([NH])=O + [CH2][SiH3] | 397.4
nitro: CC(=O)NC(N)C(=O)NC[N+](=O)[O-] | CC(=O)NC(N)C([NH])=O + [CH2][N+](=O)[O-] | 424.4
methoxy: COCNC(=O)C(N)NC(C)=O | [CH2]OC + CC(=O)NC(N)C([NH])=O | 420.4
acetoxy: CC(=O)NC(N)C(=O)NCOC(C)=O | CC(=O)NC(N)C([NH])=O + [CH2]OC(C)=O | 430.5
dimethylamino: CC(=O)NC(N)C(=O)NCN(C)C | CC(=O)NC(N)C([NH])=O + [CH2]N(C)C | 398.2
cyano: CC(=O)NC(N)C(=O)NCC#N | CC(=O)NC(N)C([NH])=O + [CH2]C#N | 374.5
acetamido: CC(=O)NCNC(=O)C(N)NC(C)=O | [CH2]NC(C)=O + CC(=O)NC(N)C([NH])=O | 401.9
methyl: CCNC(=O)C(N)NC(C)=O | [CH2]C + CC(=O)NC(N)C([NH])=O | 420.6
amino: CC(=O)NC(N)C(=O)NCN | CC(=O)NC(N)C([NH])=O + [CH2]N | 405.3
phenyl: CC(=O)NC(N)C(=O)NCc1ccccc1 | CC(=O)NC(N)C([NH])=O + [CH2]c1ccccc1 | 370.0

methylsulfonyl: CC(C)(C)CC(O)CS(C)(=O)=O | [CH2]C(C)(C)C + CS(=O)(=O)C[CH]O | 347.8
bromo: CC(C)(C)CC(O)CBr | [CH2]C(C)(C)C + O[CH]CBr | 345.3
methyl: CCC(O)CC(C)(C)C | CC[CH]O + [CH2]C(C)(C)C | 355.9
phenyl: CC(C)(C)CC(O)Cc1ccccc1 | [CH2]C(C)(C)C + O[CH]Cc1ccccc1 | 360.0
H: CC(O)CC(C)(C)C | C[CH]O + [CH2]C(C)(C)C | 353.7
cyclopropyl: CC(C)(C)CC(O)CC1CC1 | [CH2]C(C)(C)C + O[CH]CC1CC1 | 356.2
fluoro: CC(C)(C)CC(O)CF | [CH2]C(C)(C)C + O[CH]CF | 358.9
nitro: CC(C)(C)CC(O)C[N+](=O)[O-] | [CH2]C(C)(C)C + O=[N+]([O-])C[CH]O | 354.7
methoxycarbonyl: COC(=O)CC(O)CC(C)(C)C | COC(=O)C[CH]O + [CH2]C(C)(C)C | 356.8
benzyl: CC(C)(C)CC(O)CCc1ccccc1 | [CH2]C(C)(C)C + O[CH]CCc1ccccc1 | 356.9
ethyl: CCCC(O)CC(C)(C)C | CCC[CH]O + [CH2]C(C)(C)C | 355.3
mercapto: CC(C)(C)CC(O)CS | [CH2]C(C)(C)C + O[CH]CS | 355.1
formyl: CC(C)(C)CC(O)CC=O | [CH2]C(C)(C)C + O=CC[CH]O | 357.1
isopropyl: CC(C)CC(O)CC(C)(C)C | CC(C)C[CH]O + [CH2]C(C)(C)C | 354.8
ethynyl: C#CCC(O)CC(C)(C)C | C#CC[CH]O + [CH2]C(C)(C)C | 361.8
carboxy: CC(C)(C)CC(O)CC(=O)O | [CH2]C(C)(C)C + O=C(O)C[CH]O | 358.2
dimethylamino: CN(C)CC(O)CC(C)(C)C | CN(C)C[CH]O + [CH2]C(C)(C)C | 353.5
methoxy: COCC(O)CC(C)(C)C | COC[CH]O + [CH2]C(C)(C)C | 358.6
cyano: CC(C)(C)CC(O)CC#N | [CH2]C(C)(C)C + N#CC[CH]O | 364.5
trifluoromethyl: CC(C)(C)CC(O)CC(F)(F)F | [CH2]C(C)(C)C + O[CH]CC(F)(F)F | 357.1

Deprotonation enthalpy:

substituent: molecule | product | deprotonation enthalpy (kJ/mol)
nitro: NC(=O)COC(=O)C(N)[N+](=O)[O-] | NC(=O)COC(=O)[C-](N)[N+](=O)[O-] | 1371.3
ethyl: CCC(N)C(=O)OCC(N)=O | CC[C-](N)C(=O)OCC(N)=O | 1490.3
chloro: NC(=O)COC(=O)C(N)Cl | NC(=O)COC(=O)[C-](N)Cl | 1489.2
benzyl: NC(=O)COC(=O)C(N)Cc1ccccc1 | NC(=O)COC(=O)[C-](N)Cc1ccccc1 | 1483.9
mercapto: NC(=O)COC(=O)C(N)S | NC(=O)COC(=O)[C-](N)S | 1477.0
acetyl: CC(=O)C(N)C(=O)OCC(N)=O | CC(=O)[C-](N)C(=O)OCC(N)=O | 1398.0
vinyl: C=CC(N)C(=O)OCC(N)=O | C=C[C-](N)C(=O)OCC(N)=O | 1434.2
methylthio: CSC(N)C(=O)OCC(N)=O | CS[C-](N)C(=O)OCC(N)=O | 1473.9
cyano: N#CC(N)C(=O)OCC(N)=O | N#C[C-](N)C(=O)OCC(N)=O | 1380.4
ethynyl: C#CC(N)C(=O)OCC(N)=O | C#C[C-](N)C(=O)OCC(N)=O | 1428.2
acetoxy: CC(=O)OC(N)C(=O)OCC(N)=O | CC(=O)O[C-](N)C(=O)OCC(N)=O | 1491.6
methoxy: COC(N)C(=O)OCC(N)=O | CO[C-](N)C(=O)OCC(N)=O | 1514.2
amino: NC(=O)COC(=O)C(N)N | NC(=O)COC(=O)[C-](N)N | 1499.7
methylsulfonyl: CS(=O)(=O)C(N)C(=O)OCC(N)=O | CS(=O)(=O)[C-](N)C(=O)OCC(N)=O | 1411.6
isopropyl: CC(C)C(N)C(=O)OCC(N)=O | CC(C)[C-](N)C(=O)OCC(N)=O | 1491.9
tert-butyl: CC(C)(C)C(N)C(=O)OCC(N)=O | CC(C)(C)[C-](N)C(=O)OCC(N)=O | 1499.3
hydroxymethyl: NC(=O)COC(=O)C(N)CO | NC(=O)COC(=O)[C-](N)CO | 1491.7
carboxy: NC(=O)COC(=O)C(N)C(=O)O | NC(=O)COC(=O)[C-](N)C(=O)O | 1387.4
cyclopropyl: NC(=O)COC(=O)C(N)C1CC1 | NC(=O)COC(=O)[C-](N)C1CC1 | 1487.2
methyl: CC(N)C(=O)OCC(N)=O | C[C-](N)C(=O)OCC(N)=O | 1494.2